Calculated positions (Å), displacements from the relaxed shape (Å), forces (kJ/mol/Å, ±0.9) and work on the way back, half of force times distance (kJ/mol), distorted molecules. Atoms in the order of the SMILES, hydrogens last

## O=CC[SiH2][N+](=O)[O-]

atom x y z dx dy dz Fx Fy Fz work
O1 -0.412 -2.354 0.792 0.040 -0.028 0.073 138.1 97.6 -397.0 13.1
C2 0.020 -2.051 -0.380 -0.004 -0.010 -0.019 -118.5 172.0 439.1 4.8
C3 0.252 -0.532 -0.747 -0.026 0.083 -0.017 233.1 -220.2 188.1 13.8
Si4 -0.290 0.449 0.787 -0.005 0.042 0.062 -133.0 -52.3 -266.0 9.0
N5 0.041 2.185 0.261 0.008 0.019 0.026 -4.1 -97.8 -104.9 2.3
O6 0.484 2.443 -0.863 -0.063 0.023 -0.008 7.5 2.7 25.4 0.3
O7 -0.329 3.007 1.065 -0.033 -0.011 0.005 -26.0 124.7 101.6 0.0
H8 0.270 -2.810 -1.080 -0.006 0.022 0.003 13.4 -82.5 -69.3 1.1
H9 1.414 -0.428 -0.938 0.078 0.033 0.017 -219.3 -3.7 22.6 8.4
H10 -0.263 -0.340 -1.639 -0.005 0.015 0.007 -58.7 57.7 -128.1 -0.1
H11 0.504 0.203 1.870 -0.023 -0.040 -0.061 125.7 -23.1 184.7 6.6
H12 -1.757 0.331 0.999 -0.029 -0.047 0.040 42.0 24.8 3.7 1.1

Sum of the work: 60.4 kJ/mol. Energy above the relaxed shape: 61.8 kJ/mol

## CO/C(CCCO)=N/C[SiH3]

atom x y z dx dy dz Fx Fy Fz work
C1 -2.384 0.701 -1.360 0.043 0.018 -0.030 -173.9 -208.1 110.3 7.3
O2 -1.236 1.241 -0.816 0.007 -0.051 0.000 91.8 141.5 50.5 3.3
C3 -0.097 0.498 -0.812 0.025 -0.023 0.033 -37.8 30.9 -76.6 2.1
C4 1.044 1.281 -0.191 0.020 0.028 0.013 28.1 -260.9 -34.7 3.6
C5 1.194 0.872 1.271 0.020 -0.037 -0.012 -96.3 187.8 18.6 4.5
C6 -0.151 1.004 2.022 -0.021 -0.033 -0.034 97.3 58.5 132.2 4.2
O7 -0.732 2.323 1.947 -0.009 0.007 0.029 24.0 -105.4 -66.1 1.4
N8 -0.154 -0.642 -1.354 0.020 0.002 -0.017 11.4 -14.2 43.8 0.3
C9 1.003 -1.505 -1.313 0.005 -0.006 -0.001 -31.5 -54.0 -53.5 -0.1
Si10 0.662 -2.943 -0.115 0.007 -0.001 0.039 -36.3 -42.2 -157.8 3.2
H11 -3.198 1.422 -1.260 0.010 -0.006 -0.042 32.9 9.4 7.4 0.0
H12 -2.670 -0.234 -0.752 -0.002 -0.016 0.016 26.9 116.8 -98.1 1.7
H13 -2.298 0.403 -2.391 -0.004 -0.012 -0.016 32.4 -6.4 -35.1 -0.3
H14 1.957 1.046 -0.755 0.009 0.019 -0.023 -15.9 7.2 17.8 0.2
H15 0.851 2.295 -0.318 0.015 -0.024 -0.006 -38.8 165.4 2.2 2.3
H16 1.908 1.548 1.734 -0.011 -0.029 0.017 9.8 6.6 13.8 0.0
H17 1.571 -0.107 1.380 0.030 0.007 -0.017 29.5 -119.0 0.9 0.0
H18 0.062 0.864 3.107 0.005 -0.032 -0.011 -26.3 -10.7 -71.3 -0.5
H19 -0.838 0.229 1.699 -0.009 -0.026 -0.040 -28.6 -4.1 -9.2 -0.4
H20 -1.118 2.341 1.061 -0.005 -0.006 0.022 -4.1 27.2 16.8 -0.1
H21 1.139 -1.887 -2.345 -0.014 0.016 -0.030 9.6 -6.8 59.3 1.0
H22 1.905 -0.997 -1.023 -0.021 -0.002 -0.004 61.8 25.5 10.3 0.7
H23 0.420 -2.448 1.207 0.005 -0.019 -0.003 -9.4 30.8 78.3 0.4
H24 -0.559 -3.663 -0.626 -0.023 0.019 -0.017 40.5 21.6 29.2 0.5
H25 1.803 -3.882 -0.137 -0.016 -0.029 -0.008 2.8 2.5 11.1 0.1

Sum of the work: 35.6 kJ/mol. Energy above the relaxed shape: 35.6 kJ/mol

## C#CCC/N=C(/CC(F)(F)F)OC

atom x y z dx dy dz Fx Fy Fz work
C1 -1.384 -1.904 -2.203 -0.064 -0.038 0.006 90.3 174.7 -949.0 9.1
C2 -1.449 -2.098 -1.086 -0.007 0.021 -0.049 -51.2 -281.8 994.2 27.1
C3 -1.544 -2.513 0.391 0.035 -0.098 0.002 -68.8 768.9 -193.1 39.1
C4 -0.486 -1.630 1.224 0.018 0.100 -0.012 58.5 -584.2 128.7 29.5
N5 -0.705 -0.256 1.254 -0.015 0.035 0.098 98.5 141.1 -261.7 11.1
C6 0.032 0.397 0.404 -0.073 0.013 -0.034 161.2 -134.1 164.1 9.5
C7 -0.129 1.879 0.335 -0.003 0.012 0.026 -124.9 -111.1 -284.9 4.2
C8 0.765 2.670 1.119 -0.060 -0.022 -0.024 405.6 315.8 225.8 18.4
F9 0.522 4.040 1.023 -0.013 0.046 -0.001 13.2 -190.4 -50.9 4.4
F10 2.164 2.528 0.798 0.061 -0.011 0.031 -275.9 8.9 8.4 8.3
F11 0.721 2.438 2.435 -0.035 0.056 -0.001 -25.9 -42.0 -56.6 0.7
O12 1.202 -0.189 -0.188 0.008 -0.025 -0.027 -215.0 109.1 103.7 3.6
C13 1.659 0.389 -1.400 0.052 0.031 0.020 -151.6 -300.5 -158.3 10.2
H14 -1.230 -1.746 -3.274 0.002 -0.082 -0.026 -30.5 -8.8 112.4 1.1
H15 -2.515 -2.073 0.696 0.047 0.012 -0.031 21.3 -65.7 1.9 -0.1
H16 -1.527 -3.490 0.550 -0.007 0.003 0.012 49.2 -391.0 60.9 0.4
H17 -0.616 -2.090 2.264 0.034 -0.068 -0.011 16.1 96.9 -99.3 2.5
H18 0.501 -2.104 0.874 0.017 -0.051 -0.038 -90.7 153.6 43.3 5.5
H19 -1.143 2.063 0.664 -0.014 -0.010 -0.003 -11.1 28.8 3.3 0.1
H20 -0.033 2.150 -0.745 0.006 -0.061 -0.026 -15.2 27.0 87.4 2.0
H21 2.003 1.356 -1.320 -0.014 -0.005 0.004 103.4 188.4 37.9 1.1
H22 0.830 0.349 -2.152 0.052 0.000 -0.026 49.0 18.9 48.3 -0.6
H23 2.394 -0.344 -1.784 0.011 -0.032 -0.012 -5.6 77.5 33.0 1.5

Sum of the work: 188.6 kJ/mol. Energy above the relaxed shape: 186.7 kJ/mol

## Cc1ccc(C[C@@H](O)CN)cc1

atom x y z dx dy dz Fx Fy Fz work
C1 -2.413 -3.499 -0.224 -0.006 -0.027 0.029 -250.8 514.4 -427.4 12.4
C2 -1.287 -2.459 -0.292 0.004 0.007 -0.082 -67.4 57.0 293.8 12.0
C3 -0.855 -1.741 -1.452 0.029 0.057 -0.089 103.1 -37.1 720.1 31.6
C4 0.091 -0.797 -1.380 -0.043 0.054 -0.061 156.9 103.3 18.8 1.2
C5 0.792 -0.506 -0.129 0.014 0.036 -0.006 -309.6 -172.3 -159.9 4.8
C6 1.796 0.465 -0.063 -0.060 -0.040 0.000 461.6 348.4 -283.4 20.8
C7 1.382 1.832 0.469 -0.003 0.031 -0.108 60.0 59.6 432.8 22.5
O8 2.460 2.830 0.661 -0.039 0.164 0.000 1566.1 -2677.2 -438.1 250.1
C9 0.238 2.545 -0.176 -0.034 0.068 0.031 236.8 -18.7 -243.1 8.4
N10 -0.058 3.796 0.513 -0.064 0.013 0.110 97.2 99.2 -341.6 21.3
C11 0.374 -1.148 1.002 0.000 0.069 -0.028 -273.7 -187.7 202.8 9.3
C12 -0.804 -2.067 0.973 -0.161 0.095 -0.014 340.9 127.3 -244.1 19.7
H13 -2.429 -3.931 -1.217 0.036 0.019 0.012 -53.8 -26.6 -32.3 1.4
H14 -3.525 -2.988 -0.039 -0.156 0.007 0.019 279.9 -107.9 -53.2 22.7
H15 -2.354 -4.254 0.395 -0.089 -0.006 -0.104 87.9 -330.4 346.8 21.0
H16 -1.262 -2.066 -2.233 0.101 -0.041 0.074 -292.2 -188.5 -659.4 35.3
H17 0.312 -0.364 -2.378 -0.125 -0.017 -0.149 48.4 23.0 110.3 11.4
H18 2.241 0.693 -1.166 0.020 -0.040 -0.101 -86.2 -58.3 217.8 10.7
H19 2.673 0.101 0.503 -0.034 -0.040 -0.012 -37.0 35.2 -6.4 0.0
H20 1.071 1.631 1.602 0.063 0.051 0.015 14.6 12.5 -191.6 0.7
H21 2.063 3.423 0.741 -0.058 -0.126 -0.030 -1623.2 2548.5 350.6 118.7
H22 -0.552 1.876 -0.135 0.050 0.053 0.117 -174.8 -121.6 -44.5 10.2
H23 0.624 2.643 -1.356 0.000 -0.004 -0.130 -134.4 38.3 282.6 18.4
H24 -0.612 3.654 1.325 -0.056 -0.022 0.087 -88.0 16.2 13.8 -2.9
H25 -0.436 4.384 -0.289 0.077 0.006 -0.064 0.0 -50.0 238.6 7.8
H26 0.765 -1.022 2.063 -0.105 -0.014 0.093 2.2 25.7 -172.5 8.3
H27 -0.970 -2.624 1.856 -0.037 0.054 -0.038 -64.2 -32.2 68.9 1.0

Sum of the work: 678.8 kJ/mol. Energy above the relaxed shape: 603.6 kJ/mol